# Binding of pairs of molecules, calculated (gas phase, best geometry found, against the relaxed molecules far apart, ±0.4 kJ/mol)

pair: binding energy (kJ/mol), closest contact
- CC(F)F with CC#N (acetonitrile): 18.5, F···H 2.56 Å
- O=C(O)CCl with C1CO1 (ethylene oxide): 45.9, H···O 1.70 Å
- NC(=O)[C@@H]1CN1 with Nc1ccccc1 (aniline): 40.2, H···N 2.12 Å
- O=C=CBr with CCl (chloromethane): 13.5, O···H 2.73 Å
- C#CC=S with O (water): 19.6, H···H 2.33 Å
- F[C@@H]1O[C@@H]1Br with N (ammonia): 18.9, O···H 2.48 Å

14
CC(F)F and CC#N, binding energy 18.5 kJ/mol
C 1.0836 1.8077 0.4772
C 1.5431 0.4156 0.1846
F 0.8232 -0.4821 0.9290
F 2.8447 0.2562 0.5500
H 0.0447 1.9139 0.1779
H 1.1903 2.0066 1.5409
H 1.6893 2.5132 -0.0860
H 1.4461 0.1243 -0.8579
C -1.9190 -1.8073 -0.2017
C -1.5145 -0.6873 -1.0422
N -1.1804 0.2035 -1.6980
H -2.9905 -1.7705 -0.0270
H -1.6697 -2.7439 -0.6927
H -1.3908 -1.7498 0.7459

15
O=C(O)CCl and C1CO1, binding energy 45.9 kJ/mol
O 1.2467 0.1334 -0.3205
C 0.4973 0.6495 -1.1179
O -0.8094 0.7695 -0.9542
C 0.9803 1.2580 -2.4124
Cl 0.3055 0.3848 -3.8065
H -1.0573 0.3323 -0.1024
H 0.6548 2.2914 -2.4859
H 2.0593 1.1843 -2.4575
C -0.6118 -1.6397 1.6006
C -0.4079 -0.4182 2.3693
O -1.4194 -0.4746 1.3457
H 0.0922 -1.8714 0.8144
H -1.1608 -2.4613 2.0367
H -0.8082 -0.3434 3.3699
H 0.4387 0.2054 2.1207